Relaxed molecules: calculated positions (bohr); atoms in the order of the SMILES, hydrogens last

16
C5H7NO3
C 1.991 -3.286 -2.104
C 1.781 -0.960 -0.507
O 3.408 -0.244 0.924
C -0.672 0.572 -0.788
C -1.176 2.244 1.457
C -1.820 0.704 3.753
O -2.043 -1.567 3.734
N -0.404 1.934 -3.265
O -0.516 4.199 -3.093
H 3.884 -4.064 -1.977
H 1.519 -2.834 -4.058
H 0.619 -4.667 -1.433
H -2.201 -0.772 -1.123
H 0.468 3.409 1.889
H -2.733 3.546 1.081
H -2.106 1.782 5.511

Bonds of each atom but hydrogen, with their lengths:
C1: C2 2.829, H10 2.051, H11 2.060, H12 2.059
C2: C1 2.829, O3 2.282, C4 2.906
O3: C2 2.282
C4: C2 2.906, C5 2.844, N8 2.839, H13 2.063
C5: C4 2.844, C6 2.839, H14 2.061, H15 2.064
C6: C5 2.839, O7 2.282, H16 2.082
O7: C6 2.282
N8: C4 2.839, O9 2.274
O9: N8 2.274

Double bonds: C2=O3, C6=O7, N8=O9

C4 [C@@H]: H13, C5, N8 clockwise seen from C2

SMILES: CC(=O)[C@@H](CC=O)N=O

---

21
C7H12O2
C -4.763 0.176 -3.757
C -2.877 1.158 -2.410
C -0.634 -0.304 -1.487
C 1.833 0.944 -2.360
O 2.298 3.273 -1.132
C -0.740 -0.535 1.403
C 1.545 -1.776 2.528
C 2.477 -1.076 5.031
O 3.746 -0.197 2.808
H -6.333 1.321 -4.382
H -4.779 -1.802 -4.276
H -2.899 3.147 -1.915
H -0.694 -2.201 -2.310
H 3.413 -0.353 -2.069
H 1.707 1.345 -4.376
H 3.025 2.859 0.483
H -2.417 -1.618 1.929
H -0.940 1.344 2.232
H 2.004 -3.652 1.840
H 3.543 -2.426 6.136
H 1.488 0.374 6.082

Bonds of each atom but hydrogen, with their lengths:
C1: C2 2.517, H10 2.041, H11 2.045
C2: C1 2.517, C3 2.832, H12 2.050
C3: C2 2.832, C4 2.899, C6 2.901, H13 2.069
C4: C3 2.899, O5 2.674, H14 2.065, H15 2.059
O5: C4 2.674, H16 1.819
C6: C3 2.901, C7 2.833, H17 2.064, H18 2.063
C7: C6 2.833, C8 2.761, O9 2.723, H19 2.050
C8: C7 2.761, O9 2.706, H20 2.044, H21 2.046
O9: C7 2.723, C8 2.706

Double bond: C1=C2

C3 [C@@H]: H13, C4, C6 clockwise seen from C2

SMILES: C=C[C@@H](CO)C[C@@H]1CO1